Computed acidities of C#CC1COC(OS(=O)(=O)O)C1 (gas phase, 298.15 K, ±0.5 kcal/mol)

| ion formed | atom | deprotonation enthalpy (kcal/mol) |
| --- | --- | --- |
| C#CC1COC(OS(=O)(=O)[O-])C1 | O | 311.3 |
| [C-]#CC1COC(OS(=O)(=O)O)C1 | C | 363.4 |